# Calculated reaction thermochemistry (isolated molecules, 298.15 K, from a machine-learned potential, ±0.03 eV)

reaction,type,reaction enthalpy (eV)
CN(C)C1CCC(C(F)F)CC1 + C ⇌ CC1CCC(N(C)C)CC1 + FCF,exchange of groups with methane,0.403
CN(C)C1CCC(C(F)F)CC1 + ClCl ⇌ CN(CCl)C1CCC(C(F)F)CC1 + Cl,chlorination of a saturated carbon,-1.529
CN(C)C1CCC(C(F)F)CC1 + ClCl ⇌ CN(C)C1(Cl)CCC(C(F)F)CC1 + Cl,chlorination of a saturated carbon,-1.644
CS(=O)(=O)c1cccc2cc(CO)[nH]c12 + O[N+](=O)[O-] ⇌ CS(=O)(=O)c1c([N+](=O)[O-])ccc2cc(CO)[nH]c12 + O,nitration of the aromatic ring with nitric acid,-1.008
CS(=O)(=O)c1cccc2cc(CO)[nH]c12 + ClCl ⇌ O=S(=O)(CCl)c1cccc2cc(CO)[nH]c12 + Cl,chlorination of a saturated carbon,-1.016
CS(=O)(=O)c1cccc2cc(CO)[nH]c12 ⇌ CS(=O)(=O)c1cccc2cc(C=O)[nH]c12 + [H][H],loss of hydrogen from the alcohol,0.618
CS(=O)(=O)c1cccc2cc(CO)[nH]c12 + ClCl ⇌ CS(=O)(=O)c1ccc(Cl)c2cc(CO)[nH]c12 + Cl,chlorination of the aromatic ring,-1.293
CS(=O)(=O)c1cccc2cc(CO)[nH]c12 + C ⇌ CO + Cc1cc2cccc(S(C)(=O)=O)c2[nH]1,exchange of groups with methane,0.184
CS(=O)(=O)c1cccc2cc(CO)[nH]c12 + O[N+](=O)[O-] ⇌ CS(=O)(=O)c1cc([N+](=O)[O-])cc2cc(CO)[nH]c12 + O,nitration of the aromatic ring with nitric acid,-1.306
CS(=O)(=O)c1cccc2cc(CO)[nH]c12 + ClCl ⇌ CS(=O)(=O)c1cccc2cc(C(O)Cl)[nH]c12 + Cl,chlorination of a saturated carbon,-1.373
CS(=O)(=O)c1cccc2cc(CO)[nH]c12 + ClCl ⇌ CS(=O)(=O)c1c(Cl)ccc2cc(CO)[nH]c12 + Cl,chlorination of the aromatic ring,-1.091
CCc1cc(N)no1 + ClCl ⇌ CC(Cl)c1cc(N)no1 + Cl,chlorination of a saturated carbon,-1.216
CCc1cc(N)no1 + O[N+](=O)[O-] ⇌ CCc1onc(N)c1[N+](=O)[O-] + O,nitration of the aromatic ring with nitric acid,-1.282
CCc1cc(N)no1 + C ⇌ CC + Cc1cc(N)no1,exchange of groups with methane,0.099
CCc1cc(N)no1 + ClCl ⇌ Nc1cc(CCCl)on1 + Cl,chlorination of a saturated carbon,-1.209
CCc1cc(N)no1 + ClCl ⇌ CCc1onc(N)c1Cl + Cl,chlorination of the aromatic ring,-1.151
CSC(NO)c1cn[nH]c1 + O[N+](=O)[O-] ⇌ CSC(NO)c1c[nH]nc1[N+](=O)[O-] + O,nitration of the aromatic ring with nitric acid,-1.150
CSC(NO)c1cn[nH]c1 + O[N+](=O)[O-] ⇌ CSC(NO)c1cn[nH]c1[N+](=O)[O-] + O,nitration of the aromatic ring with nitric acid,-1.116
CSC(NO)c1cn[nH]c1 + ClCl ⇌ ONC(SCCl)c1cn[nH]c1 + Cl,chlorination of a saturated carbon,-1.179
CSC(NO)c1cn[nH]c1 + ClCl ⇌ CSC(NO)c1cn[nH]c1Cl + Cl,chlorination of the aromatic ring,-1.169
CSC(NO)c1cn[nH]c1 + ClCl ⇌ CSC(Cl)(NO)c1cn[nH]c1 + Cl,chlorination of a saturated carbon,-1.284
CSC(NO)c1cn[nH]c1 + OO ⇌ CS(=O)C(NO)c1cn[nH]c1 + O,oxidation of the sulfur atom with hydrogen peroxide,-2.337
CSC(NO)c1cn[nH]c1 + C ⇌ CSCNO + Cc1cn[nH]c1,exchange of groups with methane,0.216
CSC(NO)c1cn[nH]c1 + ClCl ⇌ CSC(NO)c1c[nH]nc1Cl + Cl,chlorination of the aromatic ring,-1.220